**Calculated enthalpies of isomers (isolated molecules, 298.15 K)**

C9H13NO (±2 kJ/mol):

| isomer | relative enthalpy (kJ/mol) |
| --- | --- |
| C#CC[C@@H]1CC[C@H](C(N)=O)C1 | 100 |
| CC(C)(C)c1cncc(O)c1 | 0 |
| C=C(C)C(=C)/C=C\NC(C)=O | 84 |
| CN(C)c1cccc(CO)c1 | 60 |
| CC(=O)NC=C=CCC1CC1 | 202 |

C9H16F3N (±1 kJ/mol):

| isomer | relative enthalpy (kJ/mol) |
| --- | --- |
| CN(C)[C@H]1CC[C@@H](C(F)(F)F)CC1 | 9 |
| CN(C)[C@H]1CC[C@H](C(F)(F)F)CC1 | 0 |

C11H19NO2 (±1 kJ/mol):

| isomer | relative enthalpy (kJ/mol) |
| --- | --- |
| CC(C)(C)[C@@]12CCO[C@H]1[C@@H](C=O)CN2 | 121 |
| CC(C)(C)[C@@]12CCO[C@@H]1[C@@H](C=O)CN2 | 0 |
| CC(C)(C)[C@@]12CCO[C@H]1[C@H](C=O)CN2 | 103 |
| CC(C)(C)[C@@]12CCO[C@@H]1[C@H](C=O)CN2 | 2 |

C15H13ClO2 (±1.2 kJ/mol):

| isomer | relative enthalpy (kJ/mol) |
| --- | --- |
| Clc1ccc(/C=C/OCOc2ccccc2)cc1 | 3 |
| Clc1ccc(/C=C\OCOc2ccccc2)cc1 | 0 |

C6H11BO5 (±0.9 kJ/mol):

| isomer | relative enthalpy (kJ/mol) |
| --- | --- |
| CC(=O)O[C@@H](CB(O)O)[C@@H]1CO1 | 5 |
| CC(=O)O[C@@H](CB(O)O)[C@H]1CO1 | 0 |

C8H17N3 (±0.9 kJ/mol):

| isomer | relative enthalpy (kJ/mol) |
| --- | --- |
| C1C[C@@H]2CNCN[C@H]2CCN1 | 0 |
| C1C[C@@H]2CNCN[C@@H]2CCN1 | 9 |